Conformers of C[C@]1(C(=O)c2cncs2)N[C@@H]([N+](=O)[O-])C[C@H]2CCC[C@@H]21, computed (isolated molecules, atoms numbered as in the SMILES, hydrogens last, from a machine-learned potential, ±0.4 kJ/mol):

conformer	shape	relative energy (kJ/mol)
1	C1-C2-C3-O4 21°; C2-C3-C5-C6 -165°; N10-C11-N12-O13 -46°; C1 on C2 axial; C3 on C2 equatorial; N12 on C11 equatorial; C17 on C16 equatorial; C19 on C20 equatorial	0.00
2	C1-C2-C3-O4 18°; C2-C3-C5-C6 8°; N10-C11-N12-O13 -45°; C1 on C2 axial; C3 on C2 equatorial; N12 on C11 equatorial; C17 on C16 equatorial; C19 on C20 equatorial	2.83